**Calculated reaction thermochemistry (isolated molecules, 298.15 K, machine-learned potential, ±0.03 eV)**

reaction: type; ΔH (eV); Gibbs energy of reaction (eV)
CC(C)(C)CN + NCCNC(=O)O -> CC(C)(C)CNC(=O)NCCN + water (O): reverse of the hydrolysis of the C(=O)-N bond; -0.188; -0.113
CC(C)(C)C(Cl)NC(=O)NCCN + hydrogen chloride (Cl) -> CC(C)(C)CNC(=O)NCCN + chlorine (ClCl): reverse of the chlorination of a saturated carbon; 1.346; 1.319
CC(C)(C)CNC(=O)O + NCCN -> CC(C)(C)CNC(=O)NCCN + water (O): reverse of the hydrolysis of the C(=O)-N bond; -0.181; -0.110
ethylamine (CCN) + CNC(=O)NCC(C)(C)C -> CC(C)(C)CNC(=O)NCCN + methane (C): reverse of the exchange of groups with methane; -0.287; -0.173
isobutane (CC(C)C) + CCNC(=O)NCCN -> CC(C)(C)CNC(=O)NCCN + methane (C): reverse of the exchange of groups with methane; -0.262; -0.190
CC(C)(C)CNC(=O)NC(Cl)CN + hydrogen chloride (Cl) -> CC(C)(C)CNC(=O)NCCN + chlorine (ClCl): reverse of the chlorination of a saturated carbon; 1.499; 1.453
CC(C)(C)CNC(=O)NCC=O + hydrogen ([H][H]) -> CC(C)(C)CNC(=O)NCCO: reverse of the loss of hydrogen from the alcohol; -0.788; -0.406
CC(C)(C)CNC(=O)NC(Cl)CO + hydrogen chloride (Cl) -> CC(C)(C)CNC(=O)NCCO + chlorine (ClCl): reverse of the chlorination of a saturated carbon; 1.447; 1.407
C=CNC(=O)NCC(C)(C)C + water (O) -> CC(C)(C)CNC(=O)NCCO: reverse of the loss of water; -0.294; 0.217
CC(C)(C)CNC(=O)O + ethanolamine (NCCO) -> CC(C)(C)CNC(=O)NCCO + water (O): reverse of the hydrolysis of the C(=O)-N bond; -0.133; -0.064
ethane (CC) + CC(C)CNC(=O)NCCO -> CC(C)(C)CNC(=O)NCCO + methane (C): reverse of the exchange of groups with methane; -0.272; -0.201
CC(C)(C)C(Cl)NC(=O)NCCO + hydrogen chloride (Cl) -> CC(C)(C)CNC(=O)NCCO + chlorine (ClCl): reverse of the chlorination of a saturated carbon; 1.353; 1.300
CC(C)(C)CN + O=C(O)NCCO -> CC(C)(C)CNC(=O)NCCO + water (O): reverse of the hydrolysis of the C(=O)-N bond; -0.214; -0.151
CC(C)(C)CN + O=C(O)NCCl -> CC(C)(C)CNC(=O)NCCl + water (O): reverse of the hydrolysis of the C(=O)-N bond; -0.243; -0.173
CC(C)(C)CNC(=O)NC(Cl)Cl + hydrogen chloride (Cl) -> CC(C)(C)CNC(=O)NCCl + chlorine (ClCl): reverse of the chlorination of a saturated carbon; 1.117; 1.084
CC(C)(C)CNC(=O)O + NCCl -> CC(C)(C)CNC(=O)NCCl + water (O): reverse of the hydrolysis of the C(=O)-N bond; 0.002; 0.070
neopentane (CC(C)(C)C) + CNC(=O)NCCl -> CC(C)(C)CNC(=O)NCCl + methane (C): reverse of the exchange of groups with methane; -0.220; -0.179
CC(C)(C)C(Cl)NC(=O)NCCl + hydrogen chloride (Cl) -> CC(C)(C)CNC(=O)NCCl + chlorine (ClCl): reverse of the chlorination of a saturated carbon; 1.353; 1.311
CC(C)(C)CNC(=O)NCO + hydrogen chloride (Cl) -> CC(C)(C)CNC(=O)NCCl + water (O): reverse of the exchange of chlorine for hydroxyl; -0.039; -0.080
ethane (CC) + CC(C)CNC(=O)NCCl -> CC(C)(C)CNC(=O)NCCl + methane (C): reverse of the exchange of groups with methane; -0.229; -0.186